## Calculated effects of one substituent (gas phase, 298.15 K, from a machine-learned potential, ±3 kJ/mol)

### Bond dissociation enthalpy

substituent: molecule, product, bond dissociation enthalpy (kJ/mol)
difluoromethyl: FC(F)CCCCCl, [CH2]C(F)F + [CH2]CCCl, 385
cyano: N#CCCCCCl, [CH2]C#N + [CH2]CCCl, 351
isopropyl: CC(C)CCCCCl, [CH2]C(C)C + [CH2]CCCl, 373
methylsulfonyl: CS(=O)(=O)CCCCCl, [CH2]S(C)(=O)=O + [CH2]CCCl, 392
4-chlorophenyl: ClCCCCc1ccc(Cl)cc1, [CH2]CCCl + [CH2]c1ccc(Cl)cc1, 324
methoxymethyl: COCCCCCCl, [CH2]COC + [CH2]CCCl, 378
chloromethyl: ClCCCCCCl, [CH2]CCl + [CH2]CCCl, 373
H: CCCCCl, [CH3] + [CH2]CCCl, 376
carbamoyl: NC(=O)CCCCCl, [CH2]C(N)=O + [CH2]CCCl, 365
phenoxy: ClCCCCOc1ccccc1, [CH2]CCCl + [CH2]Oc1ccccc1, 372
aminomethyl: NCCCCCCl, [CH2]CN + [CH2]CCCl, 374
fluoro: FCCCCCl, [CH2]F + [CH2]CCCl, 387

substituent: molecule, product, bond dissociation enthalpy (kJ/mol)
carbamoyl: CN(CCc1ccccc1)C(=O)CC(N)=O, CN([C]=O)CCc1ccccc1 + [CH2]C(N)=O, 355
dimethylamino: CN(C)CC(=O)N(C)CCc1ccccc1, [CH2]N(C)C + CN([C]=O)CCc1ccccc1, 322
ethynyl: C#CCC(=O)N(C)CCc1ccccc1, C#C[CH2] + CN([C]=O)CCc1ccccc1, 309
cyano: CN(CCc1ccccc1)C(=O)CC#N, CN([C]=O)CCc1ccccc1 + [CH2]C#N, 325
ethyl: CCCC(=O)N(C)CCc1ccccc1, [CH2]CC + CN([C]=O)CCc1ccccc1, 360
cyclopropyl: CN(CCc1ccccc1)C(=O)CC1CC1, CN([C]=O)CCc1ccccc1 + [CH2]C1CC1, 348
formyl: CN(CCc1ccccc1)C(=O)CC=O, CN([C]=O)CCc1ccccc1 + [CH2]C=O, 329
methoxycarbonyl: COC(=O)CC(=O)N(C)CCc1ccccc1, [CH2]C(=O)OC + CN([C]=O)CCc1ccccc1, 340
chloro: CN(CCc1ccccc1)C(=O)CCl, CN([C]=O)CCc1ccccc1 + [CH2]Cl, 343
methoxy: COCC(=O)N(C)CCc1ccccc1, [CH2]OC + CN([C]=O)CCc1ccccc1, 337
tert-butyl: CN(CCc1ccccc1)C(=O)CC(C)(C)C, CN([C]=O)CCc1ccccc1 + [CH2]C(C)(C)C, 359
amino: CN(CCc1ccccc1)C(=O)CN, CN([C]=O)CCc1ccccc1 + [CH2]N, 333
mercapto: CN(CCc1ccccc1)C(=O)CS, CN([C]=O)CCc1ccccc1 + [CH2]S, 331
nitro: CN(CCc1ccccc1)C(=O)C[N+](=O)[O-], CN([C]=O)CCc1ccccc1 + [CH2][N+](=O)[O-], 347
bromo: CN(CCc1ccccc1)C(=O)CBr, CN([C]=O)CCc1ccccc1 + [CH2]Br, 352
methylsulfonyl: CN(CCc1ccccc1)C(=O)CS(C)(=O)=O, CN([C]=O)CCc1ccccc1 + [CH2]S(C)(=O)=O, 377
hydroxy: CN(CCc1ccccc1)C(=O)CO, CN([C]=O)CCc1ccccc1 + [CH2]O, 357
trifluoromethyl: CN(CCc1ccccc1)C(=O)CC(F)(F)F, CN([C]=O)CCc1ccccc1 + [CH2]C(F)(F)F, 361
aminomethyl: CN(CCc1ccccc1)C(=O)CCN, CN([C]=O)CCc1ccccc1 + [CH2]CN, 370
vinyl: C=CCC(=O)N(C)CCc1ccccc1, [CH2]C=C + CN([C]=O)CCc1ccccc1, 298

### Deprotonation enthalpy

substituent: molecule, product, deprotonation enthalpy (kJ/mol)
4-nitrophenyl: C#CCC(O)Cc1ccc([N+](=O)[O-])cc1, C#CCC([O-])Cc1ccc([N+](=O)[O-])cc1, 1482
acetamido: C#CCC(O)CNC(C)=O, C#CCC([O-])CNC(C)=O, 1497
allyl: C#CCC(O)CCC=C, C#CCC([O-])CCC=C, 1532
cyano: C#CCC(O)CC#N, C#CCC([O-])CC#N, 1493
nitro: C#CCC(O)C[N+](=O)[O-], C#CCC([O-])C[N+](=O)[O-], 1489
trifluoromethyl: C#CCC(O)CC(F)(F)F, C#CCC([O-])CC(F)(F)F, 1511
methoxycarbonyl: C#CCC(O)CC(=O)OC, C#CCC([O-])CC(=O)OC, 1529
ethynyl: C#CCC(O)CC#C, C#CCC([O-])CC#C, 1531
methoxy: C#CCC(O)COC, C#CCC([O-])COC, 1546
acetoxy: C#CCC(O)COC(C)=O, C#CCC([O-])COC(C)=O, 1526
tert-butyl: C#CCC(O)CC(C)(C)C, C#CCC([O-])CC(C)(C)C, 1529
H: C#CCC(C)O, C#CCC(C)[O-], 1551
dimethylamino: C#CCC(O)CN(C)C, C#CCC([O-])CN(C)C, 1542